**Heats of reaction, calculated (gas phase, 298.15 K, machine-learned potential, ±2 kJ/mol)**

reaction: type; heat of reaction (kJ/mol); Gibbs energy of reaction (kJ/mol); log10 K
CCO[N+](=O)[O-] + O=CO -> O=C(O)CO[N+](=O)[O-] + C: reverse of the exchange of groups with methane; -17.6; -8.7; 1.5
O=C(O)C(Cl)O[N+](=O)[O-] + Cl -> O=C(O)CO[N+](=O)[O-] + ClCl: reverse of the chlorination of a saturated carbon; 93.4; 92.7; -16.2
CC(=O)O + CO[N+](=O)[O-] -> O=C(O)CO[N+](=O)[O-] + C: reverse of the exchange of groups with methane; 0.8; 12.0; -2.1
CNC(=O)CO[N+](=O)[O-] + O -> O=C(O)CO[N+](=O)[O-] + CN: reverse of the condensation of the acid with methylamine; 36.4; 35.3; -6.2